# Calculated enthalpies of isomers (gas phase, 298.15 K, ±1 kJ/mol)

## C11H21N5O

isomer	ΔH relative to the lowest isomer listed (kJ/mol)
CN(C)CC#C[C@H]1C[C@@H](CN)[C@H]1NNC(N)=O	6.3
CN(C)CC#C[C@H]1C[C@H](CN)[C@@H]1NNC(N)=O	3.6
CN(C)CC#C[C@H]1C[C@H](CN)[C@H]1NNC(N)=O	3.3
CN(C)CC#C[C@H]1C[C@@H](CN)[C@@H]1NNC(N)=O	0.0

## C6H12N2O3

isomer	ΔH relative to the lowest isomer listed (kJ/mol)
CC(C)(C)/C(C[N+](=O)[O-])=N\O	9.9
CC(C)(C)/C(C[N+](=O)[O-])=N/O	0.0